Computed bonds broken and formed (gas phase, 298.15 K, bond dissociation enthalpies in kcal/mol, machine-learned potential, ±0.5 kcal/mol):

COCCC(=O)C(C)=O + F -> COCCC(=O)F + CC=O
Broken: C-C in COCCC(=O)C(C)=O 73.9, F-H in F 136.3
Formed: C-F in COCCC(=O)F 121.9, C-H in CC=O 89.1
ΔH = 210.2 - 211.0 = -0.8 kcal/mol

NCCC(=O)C(=O)CF + O -> NCO + CC(=O)C(=O)CF
Broken: C-C in NCCC(=O)C(=O)CF 76.6, O-H in O 118.6
Formed: C-O in NCO 92.4, C-H in CC(=O)C(=O)CF 95.1
ΔH = 195.2 - 187.5 = 7.7 kcal/mol